Computed bonds broken and formed (isolated molecules, 298.15 K, bond dissociation enthalpies in kcal/mol, ±0.6 kcal/mol):

CS(=O)(=O)COc1cccc(F)c1 + CCl -> C + CS(=O)(=O)COc1cccc(F)c1Cl: ΔH -0.8 kcal/mol
  broken: H-C in CS(=O)(=O)COc1cccc(F)c1 116.6, C-Cl in CCl 83.6
  formed: H-C in C 104.7, C-Cl in CS(=O)(=O)COc1cccc(F)c1Cl 96.3